Enthalpies of homolysis of CC(C)(C)C(N)C(=O)OCN (calculated, gas phase, 298.15 K, some bonds left out, ±2 kJ/mol):

bond	radicals formed	enthalpy of homolysis (kJ/mol)
C-C	[CH3] (methyl radical) + C[C](C)C(N)C(=O)OCN	364.4
C-C	C[C](C)C (tert-butyl radical) + N[CH]C(=O)OCN	280.2
C-N	CC(C)(C)[CH]C(=O)OCN + [NH2] (amino radical)	343.6
C-C	CC(C)(C)[CH]N + NCO[C]=O	361.1
C-O	CC(C)(C)C(N)[C]=O + NC[O]	417.1
C-N	[CH2]OC(=O)C(N)C(C)(C)C + [NH2] (amino radical)	384.3
C-H	[CH2]C(C)(C)C(N)C(=O)OCN + [H] (hydrogen atom)	428.9
C-H	CC(C)(C)[C](N)C(=O)OCN + [H] (hydrogen atom)	346.9
N-H	CC(C)(C)C([NH])C(=O)OCN + [H] (hydrogen atom)	422.3
C-H	CC(C)(C)C(N)C(=O)O[CH]N + [H] (hydrogen atom)	416.3
N-H	CC(C)(C)C(N)C(=O)OC[NH] + [H] (hydrogen atom)	439.2